Reaction enthalpies from bond strengths, calculated (gas phase, 298.15 K, bond dissociation enthalpies in kJ/mol, machine-learned potential, ±2 kJ/mol)

NCC#CCN + BrBr -> NCC#CBr + NCBr: ΔH -6 kJ/mol
  broken: C-C in NCC#CCN 485, Br-Br in BrBr 192
  formed: C-Br in NCC#CBr 398, C-Br in NCBr 285

NCCC#CCBr + CCl -> C + NCC(Cl)C#CCBr: ΔH -15 kJ/mol
  broken: H-C in NCCC#CCBr 372, C-Cl in CCl 350
  formed: H-C in C 438, C-Cl in NCC(Cl)C#CCBr 299